## Computed conformers (isolated molecules, atoms numbered as in the SMILES, hydrogens last, ±0.1 kcal/mol)

### C=CCCC(=O)O[C@H](C=C)c1ccc(N)cc1

conformer,shape,energy above the lowest (kcal/mol)
1,C1-C2-C3-C4 -113°; C2-C3-C4-C5 61°; C3-C4-C5-O6 -111°; C4-C5-O7-C8 -172°; C5-O7-C8-C9 -150°,0.00
2,C1-C2-C3-C4 -118°; C2-C3-C4-C5 -59°; C3-C4-C5-O6 -62°; C4-C5-O7-C8 -168°; C5-O7-C8-C9 -157°,0.63
3,C1-C2-C3-C4 -118°; C2-C3-C4-C5 -69°; C3-C4-C5-O6 -11°; C4-C5-O7-C8 -179°; C5-O7-C8-C9 -151°,0.86
4,C1-C2-C3-C4 -119°; C2-C3-C4-C5 -179°; C3-C4-C5-O6 -2°; C4-C5-O7-C8 -178°; C5-O7-C8-C9 -155°,1.10
5,C1-C2-C3-C4 1°; C2-C3-C4-C5 -68°; C3-C4-C5-O6 -37°; C4-C5-O7-C8 -175°; C5-O7-C8-C9 -152°,1.11

### C=CCCC(=O)OCC=C

conformer,shape,energy above the lowest (kcal/mol)
1,C1-C2-C3-C4 -116°; C2-C3-C4-C5 -67°; C3-C4-C5-O6 -20°; C4-C5-O7-C8 178°; C5-O7-C8-C9 -80°,0.00
2,C1-C2-C3-C4 -115°; C2-C3-C4-C5 -68°; C3-C4-C5-O6 -13°; C4-C5-O7-C8 178°; C5-O7-C8-C9 178°,0.13
3,C1-C2-C3-C4 -115°; C2-C3-C4-C5 -68°; C3-C4-C5-O6 -13°; C4-C5-O7-C8 177°; C5-O7-C8-C9 179°,0.15
4,C1-C2-C3-C4 -110°; C2-C3-C4-C5 70°; C3-C4-C5-O6 36°; C4-C5-O7-C8 -178°; C5-O7-C8-C9 -178°,0.32
5,C1-C2-C3-C4 -118°; C2-C3-C4-C5 -178°; C3-C4-C5-O6 2°; C4-C5-O7-C8 180°; C5-O7-C8-C9 -180°,0.38

### C=CCOC(=O)CB(O)O

conformer,shape,energy above the lowest (kcal/mol)
1,C1-C2-C3-O4 -125°; C2-C3-O4-C5 -174°; C3-O4-C5-O6 0°; O4-C5-C7-B8 -147°; C5-C7-B8-O9 -20°; hydrogen bond O9-H···O6 1.92 Å,0.00
2,C1-C2-C3-O4 -115°; C2-C3-O4-C5 -81°; C3-O4-C5-O6 0°; O4-C5-C7-B8 -61°; C5-C7-B8-O9 -148°,1.59
3,C1-C2-C3-O4 120°; C2-C3-O4-C5 178°; C3-O4-C5-O6 0°; O4-C5-C7-B8 -58°; C5-C7-B8-O9 -147°,1.79

### C=CCOC(=O)CC(C)C

conformer,shape,energy above the lowest (kcal/mol)
1,C1-C2-C3-O4 -117°; C2-C3-O4-C5 -80°; C3-O4-C5-O6 1°; O4-C5-C7-C8 -158°; C5-C7-C8-C9 -171°,0.00
2,C1-C2-C3-O4 -117°; C2-C3-O4-C5 -79°; C3-O4-C5-O6 0°; O4-C5-C7-C8 -127°; C5-C7-C8-C9 -174°,0.08
3,C1-C2-C3-O4 1°; C2-C3-O4-C5 -179°; C3-O4-C5-O6 -1°; O4-C5-C7-C8 161°; C5-C7-C8-C9 170°,0.17
4,C1-C2-C3-O4 -125°; C2-C3-O4-C5 -175°; C3-O4-C5-O6 1°; O4-C5-C7-C8 -145°; C5-C7-C8-C9 -172°,0.23
5,C1-C2-C3-O4 125°; C2-C3-O4-C5 -180°; C3-O4-C5-O6 1°; O4-C5-C7-C8 -123°; C5-C7-C8-C9 -175°,0.37

### C=CCOC(=O)CC(F)(F)F

conformer,shape,energy above the lowest (kcal/mol)
1,C1-C2-C3-O4 -117°; C2-C3-O4-C5 -80°; C3-O4-C5-O6 -1°; O4-C5-C7-C8 171°; C5-C7-C8-F9 -60°,0.00
2,C1-C2-C3-O4 -123°; C2-C3-O4-C5 -179°; C3-O4-C5-O6 0°; O4-C5-C7-C8 179°; C5-C7-C8-F9 61°,0.17
3,C1-C2-C3-O4 -124°; C2-C3-O4-C5 -178°; C3-O4-C5-O6 -2°; O4-C5-C7-C8 -91°; C5-C7-C8-F9 179°,0.23
4,C1-C2-C3-O4 4°; C2-C3-O4-C5 -175°; C3-O4-C5-O6 -1°; O4-C5-C7-C8 -71°; C5-C7-C8-F9 -53°,0.26
5,C1-C2-C3-O4 123°; C2-C3-O4-C5 179°; C3-O4-C5-O6 -2°; O4-C5-C7-C8 -92°; C5-C7-C8-F9 179°,0.35

### C=CCOC(=O)CC1CCC1

conformer,shape,energy above the lowest (kcal/mol)
1,C1-C2-C3-O4 -1°; C2-C3-O4-C5 177°; C3-O4-C5-O6 0°; O4-C5-C7-C8 -175°; C5-C7-C8-C9 174°,0.00
2,C1-C2-C3-O4 -124°; C2-C3-O4-C5 -175°; C3-O4-C5-O6 0°; O4-C5-C7-C8 178°; C5-C7-C8-C9 -69°,0.03
3,C1-C2-C3-O4 124°; C2-C3-O4-C5 180°; C3-O4-C5-O6 0°; O4-C5-C7-C8 178°; C5-C7-C8-C9 -70°,0.03
4,C1-C2-C3-O4 1°; C2-C3-O4-C5 -91°; C3-O4-C5-O6 -2°; O4-C5-C7-C8 -178°; C5-C7-C8-C9 174°,0.23
5,C1-C2-C3-O4 -125°; C2-C3-O4-C5 -170°; C3-O4-C5-O6 -2°; O4-C5-C7-C8 -86°; C5-C7-C8-C9 70°,0.40